# Heats of reaction, computed (gas phase, 298.15 K, ±3 kJ/mol)

reaction	heat of reaction (kJ/mol)	Gibbs energy of reaction (kJ/mol)	log10 K
CS(=O)(=O)C(=O)CC=O + Cc1ccco1 (2-methylfuran) → CS(=O)(=O)C(=O)CC(=O)c1ccco1 + C (methane)	-44	-29	5.1
CCCC1CC(N)CO1 → NC1COC(C2CC2)C1 + [H][H] (hydrogen)	151	117	-20.6
NC(F)C(=O)O + OCO → NC(F)C(=O)OCO + O (water)	-15	-10	1.7
O=C(O)C(N[N+](=O)[O-])Oc1ccccc1[N+](=O)[O-] + O (water) → O=C(O)C(N[N+](=O)[O-])Oc1ccccc1 + O[N+](=O)[O-] (nitric acid)	115	105	-18.4